Calculated conformers (gas phase, atoms numbered as in the SMILES, hydrogens last, ±0.4 kJ/mol)

OB(O)n1nnnc1OCc1nnn[nH]1

conformer: shape | energy above the lowest (kJ/mol)
1: H16-O1-B2-O3 1°; O1-B2-O3-H17 -180°; O1-B2-N4-N5 -180°; N7-C8-O9-C10 7°; C8-O9-C10-C11 -77°; hydrogen bond N15-H···N7 2.21 Å | 0.00
2: H16-O1-B2-O3 179°; O1-B2-O3-H17 -180°; O1-B2-N4-N5 179°; N7-C8-O9-C10 7°; C8-O9-C10-C11 -77°; hydrogen bond N15-H···N7 2.22 Å | 1.68
3: H16-O1-B2-O3 2°; O1-B2-O3-H17 1°; O1-B2-N4-N5 -177°; N7-C8-O9-C10 7°; C8-O9-C10-C11 -77°; hydrogen bond N15-H···N7 2.18 Å | 25.67

CS(=O)(=O)[C@H]1C[C@H](/C=N/c2ccnnc2)[C@H]2[C@@H](Br)CN[C@@H]2C1

1: C1-S2-C5-C6 166°; C6-C7-C8-N9 -113°; C8-N9-C10-C11 128°; S2 on C5 axial; C8 on C7 equatorial; C17 on C16 equatorial; N20 on C21 equatorial | 0.00
2: C1-S2-C5-C6 73°; C6-C7-C8-N9 -6°; C8-N9-C10-C11 -133°; S2 on C5 axial; C8 on C7 equatorial; C17 on C16 equatorial; N20 on C21 equatorial | 0.67
3: C1-S2-C5-C6 173°; C6-C7-C8-N9 -111°; C8-N9-C10-C11 -56°; S2 on C5 axial; C8 on C7 equatorial; C17 on C16 equatorial; N20 on C21 equatorial | 4.21
4: C1-S2-C5-C6 71°; C6-C7-C8-N9 -101°; C8-N9-C10-C11 -130°; S2 on C5 axial; C8 on C7 equatorial; C17 on C16 equatorial; N20 on C21 equatorial | 5.08
5: C1-S2-C5-C6 -79°; C6-C7-C8-N9 -114°; C8-N9-C10-C11 -52°; S2 on C5 axial; C8 on C7 equatorial; C17 on C16 equatorial; N20 on C21 equatorial | 9.29

C=CCNC(=S)Nc1ccc(C#N)cc1

1: C1-C2-C3-N4 -121°; C2-C3-N4-C5 -84°; C3-N4-C5-S6 -6°; N4-C5-N7-C8 8°; C5-N7-C8-C9 -145° | 0.00
2: C1-C2-C3-N4 -118°; C2-C3-N4-C5 -165°; C3-N4-C5-S6 4°; N4-C5-N7-C8 -7°; C5-N7-C8-C9 145° | 0.72
3: C1-C2-C3-N4 -120°; C2-C3-N4-C5 -90°; C3-N4-C5-S6 -7°; N4-C5-N7-C8 -13°; C5-N7-C8-C9 144° | 1.46
4: C1-C2-C3-N4 10°; C2-C3-N4-C5 -169°; C3-N4-C5-S6 4°; N4-C5-N7-C8 -11°; C5-N7-C8-C9 145° | 1.99
5: C1-C2-C3-N4 -3°; C2-C3-N4-C5 -81°; C3-N4-C5-S6 -169°; N4-C5-N7-C8 -180°; C5-N7-C8-C9 -147° | 2.77

COCC(Cl)Cl

1: C1-O2-C3-C4 -175°; O2-C3-C4-Cl5 -172° | 0.00
2: C1-O2-C3-C4 -111°; O2-C3-C4-Cl5 66° | 2.24
3: C1-O2-C3-C4 -70°; O2-C3-C4-Cl5 -179° | 2.77
4: C1-O2-C3-C4 180°; O2-C3-C4-Cl5 62° | 6.34
5: C1-O2-C3-C4 -73°; O2-C3-C4-Cl5 81° | 10.61

N#CCCC[C@H]1O[C@H]1B(O)O

1: C2-C3-C4-C5 65°; C3-C4-C5-C6 70°; C4-C5-C6-O7 -169°; O7-C8-B9-O10 -3°; C8-B9-O10-H20 -2°; hydrogen bond O10-H···O7 2.30 Å | 0.00
2: C2-C3-C4-C5 64°; C3-C4-C5-C6 -176°; C4-C5-C6-O7 73°; O7-C8-B9-O10 1°; C8-B9-O10-H20 -2° | 4.02
3: C2-C3-C4-C5 -179°; C3-C4-C5-C6 -180°; C4-C5-C6-O7 75°; O7-C8-B9-O10 -1°; C8-B9-O10-H20 -3°; hydrogen bond O10-H···O7 2.27 Å | 5.04
4: C2-C3-C4-C5 62°; C3-C4-C5-C6 65°; C4-C5-C6-O7 -168°; O7-C8-B9-O10 8°; C8-B9-O10-H20 167° | 16.00
5: C2-C3-C4-C5 -179°; C3-C4-C5-C6 -179°; C4-C5-C6-O7 -156°; O7-C8-B9-O10 -158°; C8-B9-O10-H20 -178° | 30.05

N#CCCC[C@H]1O[C@@H]1B(O)O

1: C2-C3-C4-C5 -66°; C3-C4-C5-C6 84°; C4-C5-C6-O7 -168°; O7-C8-B9-O10 -176°; C8-B9-O10-H20 7°; hydrogen bond O10-H···N1 2.03 Å; hydrogen bond O11-H···O7 2.23 Å | 0.00
2: C2-C3-C4-C5 49°; C3-C4-C5-C6 42°; C4-C5-C6-O7 -176°; O7-C8-B9-O10 179°; C8-B9-O10-H20 -2° | 8.98
3: C2-C3-C4-C5 84°; C3-C4-C5-C6 -51°; C4-C5-C6-O7 -135°; O7-C8-B9-O10 -172°; C8-B9-O10-H20 14°; hydrogen bond O10-H···N1 2.03 Å; hydrogen bond O11-H···O7 2.19 Å | 13.53
4: C2-C3-C4-C5 -77°; C3-C4-C5-C6 62°; C4-C5-C6-O7 -169°; O7-C8-B9-O10 144°; C8-B9-O10-H20 173° | 26.52
5: C2-C3-C4-C5 179°; C3-C4-C5-C6 -180°; C4-C5-C6-O7 -162°; O7-C8-B9-O10 -31°; C8-B9-O10-H20 -180° | 29.95